Conformers, computed (isolated molecules, atoms numbered as in the SMILES, hydrogens last, ±0.1 kcal/mol)

CC(=O)[C@@H]1C[C@H](P(C)C)CC[C@@H]2CCO[C@@H]3NCNC[C@]231

| conformer | shape | ΔE (kcal/mol) |
| --- | --- | --- |
| 1 | C1-C2-C4-C5 39°; C5-C6-P7-C8 176°; C11 on C12 equatorial; N17 on C16 equatorial; C20 on C21 axial; C4 on C21 equatorial; O15 on C16 axial; C4 on C21 axial; C12 on C21 equatorial; hydrogen bond N17-H···O3 2.05 Å | 0.00 |
| 2 | C1-C2-C4-C5 39°; C5-C6-P7-C8 59°; C11 on C12 equatorial; N17 on C16 equatorial; C20 on C21 axial; C4 on C21 equatorial; O15 on C16 axial; C4 on C21 axial; C12 on C21 equatorial; hydrogen bond N17-H···O3 2.05 Å | 0.86 |
| 3 | C1-C2-C4-C5 52°; C5-C6-P7-C8 174°; C11 on C12 equatorial; N17 on C16 equatorial; C20 on C21 axial; C4 on C21 equatorial; O15 on C16 axial; C4 on C21 axial; C12 on C21 equatorial | 1.69 |
| 4 | C1-C2-C4-C5 52°; C5-C6-P7-C8 59°; C11 on C12 equatorial; N17 on C16 equatorial; C20 on C21 axial; C4 on C21 equatorial; O15 on C16 axial; C4 on C21 axial; C12 on C21 equatorial | 2.57 |
| 5 | C1-C2-C4-C5 -127°; C5-C6-P7-C8 174°; C11 on C12 equatorial; N17 on C16 equatorial; C20 on C21 axial; C4 on C21 equatorial; O15 on C16 axial; C4 on C21 axial; C12 on C21 equatorial | 3.02 |

CC(=O)[C@@H]1C[C@H](P(C)C)CC[C@@H]2CCO[C@H]3NCNC[C@@]231

| conformer | shape | ΔE (kcal/mol) |
| --- | --- | --- |
| 1 | C1-C2-C4-C5 -125°; C5-C6-P7-C8 172° | 0.00 |
| 2 | C1-C2-C4-C5 -125°; C5-C6-P7-C8 60° | 0.34 |
| 3 | C1-C2-C4-C5 -100°; C5-C6-P7-C8 -73° | 1.17 |
| 4 | C1-C2-C4-C5 -90°; C5-C6-P7-C8 62° | 1.23 |
| 5 | C1-C2-C4-C5 36°; C5-C6-P7-C8 -43°; hydrogen bond N19-H···O3 2.23 Å | 2.93 |

CC[C@@H]1N[C@@H]1C(C)C

| conformer | shape | ΔE (kcal/mol) |
| --- | --- | --- |
| 1 | C1-C2-C3-N4 -79°; N4-C5-C6-C7 81° | 0.00 |
| 2 | C1-C2-C3-N4 160°; N4-C5-C6-C7 69° | 0.51 |
| 3 | C1-C2-C3-N4 -75°; N4-C5-C6-C7 80° | 1.92 |
| 4 | C1-C2-C3-N4 167°; N4-C5-C6-C7 70° | 2.09 |

O=[N+]([O-])c1nnc(/C=N/O)cc1Cc1ccncc1

| conformer | shape | ΔE (kcal/mol) |
| --- | --- | --- |
| 1 | O1-N2-C4-N5 -55°; N6-C7-C8-N9 -180°; C8-N9-O10-H21 -180°; C11-C12-C13-C14 114°; C12-C13-C14-C15 -64° | 0.00 |
| 2 | O1-N2-C4-N5 126°; N6-C7-C8-N9 179°; C8-N9-O10-H21 180°; C11-C12-C13-C14 112°; C12-C13-C14-C15 112° | 0.01 |
| 3 | O1-N2-C4-N5 -53°; N6-C7-C8-N9 180°; C8-N9-O10-H21 180°; C11-C12-C13-C14 117°; C12-C13-C14-C15 124° | 0.03 |
| 4 | O1-N2-C4-N5 128°; N6-C7-C8-N9 -179°; C8-N9-O10-H21 -180°; C11-C12-C13-C14 16°; C12-C13-C14-C15 -99° | 0.16 |
| 5 | O1-N2-C4-N5 118°; N6-C7-C8-N9 178°; C8-N9-O10-H21 -180°; C11-C12-C13-C14 -64°; C12-C13-C14-C15 106° | 0.55 |

NC(=O)[C@@H]1CSCN[C@@H]2CCC[C@@H]21

| conformer | shape | ΔE (kcal/mol) |
| --- | --- | --- |
| 1 | H14-N1-C2-O3 -168°; N1-C2-C4-C5 -68°; hydrogen bond N8-H···O3 2.13 Å | 0.00 |
| 2 | H14-N1-C2-O3 12°; N1-C2-C4-C5 97°; hydrogen bond N1-H···N8 1.96 Å | 1.29 |
| 3 | H14-N1-C2-O3 2°; N1-C2-C4-C5 -127°; hydrogen bond N8-H···O3 2.19 Å | 1.54 |
| 4 | H14-N1-C2-O3 175°; N1-C2-C4-C5 28° | 2.31 |
| 5 | H14-N1-C2-O3 -7°; N1-C2-C4-C5 -155° | 3.07 |

NC(=O)[C@@H]1CSCN[C@@H]2CCC[C@H]21

| conformer | shape | ΔE (kcal/mol) |
| --- | --- | --- |
| 1 | H14-N1-C2-O3 177°; N1-C2-C4-C5 58° | 0.00 |
| 2 | H14-N1-C2-O3 -3°; N1-C2-C4-C5 -107° | 2.02 |
| 3 | H14-N1-C2-O3 0°; N1-C2-C4-C5 59° | 2.40 |
| 4 | H14-N1-C2-O3 178°; N1-C2-C4-C5 -109° | 2.56 |